**Computed proton affinities (gas phase, 298.15 K, ±0.5 kcal/mol)**

C=COC(=O)CBr:

ion formed: atom, proton affinity (kcal/mol)
C=COC(=[OH+])CBr: O, 192.7
C=C[OH+]C(=O)CBr: O, 171.2

C=COC(=O)CC#N:

C=COC(=O)CC#[NH+]: N, 186.5
C=COC(=[OH+])CC#N: O, 184.9
C=C[OH+]C(=O)CC#N: O, 164.8

C=COC(=O)CC(=C)C:

C=COC(=[OH+])CC(=C)C: O, 200.7

C=COC(=O)CC(=O)OC:

C=COC(=O)CC(=[OH+])OC: O, 207.9
C=COC(=[OH+])CC(=O)OC: O, 207.8

C=COC(=O)CC(C)(C)C:

C=COC(=[OH+])CC(C)(C)C: O, 199.3

C=COC(=O)CC1CC1:

C=COC(=[OH+])CC1CC1: O, 201.4